Enthalpies of isomers, calculated (gas phase, 298.15 K):

C13H16S (±3 kJ/mol):

isomer	relative enthalpy (kJ/mol)
C=C[C@@H](C)S/C=C/c1ccc(C)cc1	15.4
C(=C\[C@@H]1C[C@@H]1c1cccs1)/C1CCC1	149.1
CSc1cccc(/C=C/CC2CC2)c1	57.8
C=C[C@@H](S/C=C/CC)c1ccccc1	41.8
CSC/C=C/c1cccc(C2CC2)c1	49.6
C=C[C@@H](CC)S/C=C/c1ccccc1	25.6
CS/C=C(\Cc1ccccc1)C1CC1	57.4
CS/C=C\[C@@H]1C[C@H]1Cc1ccccc1	58.3
c1ccc(CS[C@H]2C[C@@H]3C[C@@H]3C2)cc1	0.0
CC#C[C@H]1CC[C@H](c2cccs2)CC1	60.2
CSc1cccc(/C=C/C2CCC2)c1	48.8
C#CC[C@H]1CC[C@H](c2cccs2)CC1	73.3

C8H7F3O2 (±1 kJ/mol):

isomer	relative enthalpy (kJ/mol)
O=C/C=C/C=C\C=C\OC(F)(F)F	8.0
O=C/C=C/C=C/C=C/OC(F)(F)F	1.6
O=C/C=C/C=C\C=C/OC(F)(F)F	7.2
O=C/C=C/C=C/C=C\OC(F)(F)F	0.0

C5H4F2O (±1.5 kJ/mol):

isomer	relative enthalpy (kJ/mol)
O=C=C/C=C/C(F)F	53.5
2-difluoromethylfuran, FC(F)c1ccco1	2.8
FCc1ccc(F)o1	40.2
O=CC1=C[C@@H]1C(F)F	196.4
O=CC#CCC(F)F	127.2
O=CC=C=CC(F)F	111.3
FC(F)c1ccoc1	0.0